## Tautomers (calculated, gas phase, 298.15 K, machine-learned potential, ±0.02 eV)

| tautomer A | tautomer B | ΔH (A to B) (eV) | ΔG (A to B) (eV) | B at equilibrium (%) |
| --- | --- | --- | --- | --- |
| O=C(c1cnnnc1)C1CCCC1 | OC(=C1CCCC1)c1cnnnc1 | 0.251 | 0.267 | <1 |
| CC=CC(C=O)C(C)=O | C=C(O)C(C=CC)=CO | 0.521 | 0.584 | <1 |
| CC=CC(C=O)C(C)=O | CC=CC(C=O)=C(C)O | -0.240 | -0.187 | >99 |
| CC=CC(C=O)C(C)=O | CCC=C(C=O)C(C)=O | -0.159 | -0.126 | >99 |
| CC=CC(C=O)C(C)=O | C=C(O)C(C=O)=CCC | 0.241 | 0.321 | <1 |
| C#Cc1ccnc2cc(C=NO)ccc12 | C#CC1=c2ccc(=CN=O)cc2NC=C1 | 1.459 | 1.468 | <1 |
| C#Cc1ccnc2cc(C=NO)ccc12 | C#CC1=c2ccc(=C=NO)cc2N=CC1 | 2.366 | 2.322 | <1 |
| C#Cc1ccnc2cc(C=NO)ccc12 | C#Cc1ccnc2cc(CN=O)ccc12 | 0.815 | 0.798 | <1 |
| C#Cc1ccnc2cc(C=NO)ccc12 | C#CC1=c2ccc(=C=NO)cc2NC=C1 | 1.970 | 1.926 | <1 |
| CC(=O)OCC(C)c1ccccc1 | C=C(O)OCC(C)c1ccccc1 | 1.117 | 1.125 | <1 |
| CC(=O)NC=C=C[SiH3] | C=C(O)NC=C=C[SiH3] | 1.092 | 1.103 | <1 |
| CC(=O)NC=C=C[SiH3] | CC(O)=NC=C=C[SiH3] | 0.499 | 0.516 | <1 |
| NC(F)C(=O)NCC(=O)O | NC(F)C(O)=NC=C(O)O | 1.323 | 1.330 | <1 |
| NC(F)C(=O)NCC(=O)O | N=C(F)C(O)NCC(=O)O | 0.805 | 0.801 | <1 |
| NC(F)C(=O)NCC(=O)O | NC(F)=C(O)NCC(=O)O | 1.239 | 1.243 | <1 |
| NC(F)C(=O)NCC(=O)O | NC(F)C(O)=NCC(=O)O | 0.548 | 0.576 | <1 |
| CC(C)(C)CC(=O)CC(N)=O | CC(C)(C)C=C(O)C=C(N)O | 1.288 | 1.286 | <1 |
| CC(C)(C)CC(=O)CC(N)=O | CC(C)(C)CC(O)=CC(N)=O | -0.059 | -0.083 | 96 |
| CC(C)(C)CC(=O)CC(N)=O | CC(C)(C)CC(O)=CC(=N)O | 0.558 | 0.584 | <1 |
| CC(C)(C)CC(=O)CC(N)=O | CC(C)(C)CC(=O)CC(=N)O | 0.538 | 0.553 | <1 |
| CC(=O)Cn1ccnn1 | C=C(O)Cn1ccnn1 | 0.424 | 0.464 | <1 |
| CC(=O)Cn1ccnn1 | CC(O)=Cn1ccnn1 | 0.113 | 0.159 | <1 |
| CCc1cccc(S(=O)(=O)NC[N+](=O)[O-])c1 | CCc1cccc(S(=O)(=O)NC=[N+]([O-])O)c1 | 0.544 | 0.524 | <1 |
| CP(C)CCOc1cc[nH]n1 | CP(C)CCOc1ccn[nH]1 | 0.122 | 0.107 | 2 |
| N#CN1CCOC(C(=O)O)C1 | N#CN1CCOC(=C(O)O)C1 | 0.979 | 0.956 | <1 |
| c1nc2c([nH]1)OCCC2 | c1nc2c([nH]1)CCCO2 | -0.034 | -0.033 | 78 |